Calculated conformers (isolated molecules, atoms numbered as in the SMILES, hydrogens last, machine-learned potential, ±0.004 eV)

C=CC[C@H](CC=O)CC(N)=O:

conformer	shape	energy above the lowest (eV)
1	C1-C2-C3-C4 119°; C2-C3-C4-C5 -58°; C3-C4-C5-C6 -65°; C4-C5-C6-O7 -11°; C3-C4-C8-C9 174°	0.000
2	C1-C2-C3-C4 -122°; C2-C3-C4-C5 -170°; C3-C4-C5-C6 -62°; C4-C5-C6-O7 -85°; C3-C4-C8-C9 -174°; hydrogen bond N10-H···O7 2.20 Å	0.000
3	C1-C2-C3-C4 -117°; C2-C3-C4-C5 -178°; C3-C4-C5-C6 167°; C4-C5-C6-O7 -3°; C3-C4-C8-C9 56°	0.006
4	C1-C2-C3-C4 -119°; C2-C3-C4-C5 65°; C3-C4-C5-C6 -70°; C4-C5-C6-O7 -71°; C3-C4-C8-C9 -169°; hydrogen bond N10-H···O7 2.12 Å	0.009
5	C1-C2-C3-C4 -118°; C2-C3-C4-C5 -169°; C3-C4-C5-C6 72°; C4-C5-C6-O7 3°; C3-C4-C8-C9 -168°	0.032

C=CC[C@H](CC=O)CCC#N:

conformer	shape	energy above the lowest (eV)
1	C1-C2-C3-C4 119°; C2-C3-C4-C5 -66°; C3-C4-C5-C6 152°; C4-C5-C6-O7 -11°; C3-C4-C8-C9 -178°	0.000
2	C1-C2-C3-C4 124°; C2-C3-C4-C5 -57°; C3-C4-C5-C6 -64°; C4-C5-C6-O7 -91°; C3-C4-C8-C9 178°	0.025
3	C1-C2-C3-C4 -122°; C2-C3-C4-C5 -169°; C3-C4-C5-C6 -67°; C4-C5-C6-O7 -97°; C3-C4-C8-C9 178°	0.044
4	C1-C2-C3-C4 122°; C2-C3-C4-C5 67°; C3-C4-C5-C6 168°; C4-C5-C6-O7 120°; C3-C4-C8-C9 -56°	0.050
5	C1-C2-C3-C4 -119°; C2-C3-C4-C5 -165°; C3-C4-C5-C6 -68°; C4-C5-C6-O7 9°; C3-C4-C8-C9 -172°	0.063

C=CC[C@H](CC=O)COC:

conformer	shape	energy above the lowest (eV)
1	C1-C2-C3-C4 -117°; C2-C3-C4-C5 -174°; C3-C4-C5-C6 167°; C4-C5-C6-O7 -5°; C3-C4-C8-O9 63°	0.000
2	C1-C2-C3-C4 -110°; C2-C3-C4-C5 -65°; C3-C4-C5-C6 169°; C4-C5-C6-O7 -6°; C3-C4-C8-O9 65°	0.044
3	C1-C2-C3-C4 -113°; C2-C3-C4-C5 66°; C3-C4-C5-C6 71°; C4-C5-C6-O7 4°; C3-C4-C8-O9 -52°	0.044
4	C1-C2-C3-C4 118°; C2-C3-C4-C5 -57°; C3-C4-C5-C6 89°; C4-C5-C6-O7 18°; C3-C4-C8-O9 178°	0.056
5	C1-C2-C3-C4 118°; C2-C3-C4-C5 -57°; C3-C4-C5-C6 87°; C4-C5-C6-O7 20°; C3-C4-C8-O9 -59°	0.060

C=CC[C@H](CC=O)Oc1ccccc1:

conformer	shape	energy above the lowest (eV)
1	C1-C2-C3-C4 -119°; C2-C3-C4-C5 56°; C3-C4-C5-C6 70°; C4-C5-C6-O7 3°; C3-C4-O8-C9 -77°	0.000
2	C1-C2-C3-C4 117°; C2-C3-C4-C5 -72°; C3-C4-C5-C6 167°; C4-C5-C6-O7 -16°; C3-C4-O8-C9 -79°	0.017
3	C1-C2-C3-C4 -122°; C2-C3-C4-C5 56°; C3-C4-C5-C6 166°; C4-C5-C6-O7 -14°; C3-C4-O8-C9 -85°	0.033
4	C1-C2-C3-C4 118°; C2-C3-C4-C5 -74°; C3-C4-C5-C6 174°; C4-C5-C6-O7 -123°; C3-C4-O8-C9 -78°	0.049
5	C1-C2-C3-C4 -106°; C2-C3-C4-C5 -67°; C3-C4-C5-C6 169°; C4-C5-C6-O7 -17°; C3-C4-O8-C9 -85°	0.058

C=CC[C@H](CC=O)c1ccc(F)cc1:

conformer	shape	energy above the lowest (eV)
1	C1-C2-C3-C4 115°; C2-C3-C4-C5 -176°; C3-C4-C5-C6 71°; C4-C5-C6-O7 6°; C3-C4-C8-C9 63°	0.000
2	C1-C2-C3-C4 -9°; C2-C3-C4-C5 -71°; C3-C4-C5-C6 159°; C4-C5-C6-O7 -14°; C3-C4-C8-C9 49°	0.031
3	C1-C2-C3-C4 118°; C2-C3-C4-C5 -175°; C3-C4-C5-C6 66°; C4-C5-C6-O7 -121°; C3-C4-C8-C9 -115°	0.032
4	C1-C2-C3-C4 -117°; C2-C3-C4-C5 -174°; C3-C4-C5-C6 175°; C4-C5-C6-O7 -111°; C3-C4-C8-C9 -119°	0.042
5	C1-C2-C3-C4 -115°; C2-C3-C4-C5 -173°; C3-C4-C5-C6 66°; C4-C5-C6-O7 -122°; C3-C4-C8-C9 65°	0.043